## Conformers (calculated, gas phase, atoms numbered as in the SMILES, hydrogens last, ±0.4 kJ/mol)

### CS(=O)(=O)[C@@H]1C[C@H]2CCN[C@@H]2[C@@H]1C(=O)N[C@@H]1CCC[C@@H]1Cl

| conformer | shape | relative energy (kJ/mol) |
| --- | --- | --- |
| 1 | C1-S2-C5-C6 -63°; C11-C12-C13-O14 -14°; C12-C13-N15-C16 173°; C13-N15-C16-C17 -107°; hydrogen bond N10-H···O14 2.19 Å; hydrogen bond N15-H···O3 2.22 Å | 0.00 |
| 2 | C1-S2-C5-C6 43°; C11-C12-C13-O14 -73°; C12-C13-N15-C16 -164°; C13-N15-C16-C17 -148° | 1.27 |
| 3 | C1-S2-C5-C6 37°; C11-C12-C13-O14 -79°; C12-C13-N15-C16 -177°; C13-N15-C16-C17 -171° | 1.43 |
| 4 | C1-S2-C5-C6 48°; C11-C12-C13-O14 -47°; C12-C13-N15-C16 -179°; C13-N15-C16-C17 -68° | 2.50 |
| 5 | C1-S2-C5-C6 -164°; C11-C12-C13-O14 172°; C12-C13-N15-C16 -174°; C13-N15-C16-C17 -74°; hydrogen bond N15-H···N10 1.91 Å | 2.92 |

### C=Cc1cc2ccc(F)cc2o1

| conformer | shape | relative energy (kJ/mol) |
| --- | --- | --- |
| 1 | C1-C2-C3-C4 -180° | 0.00 |
| 2 | C1-C2-C3-C4 0° | 7.10 |

### O=C(Nc1cnccn1)c1nccs1

| conformer | shape | relative energy (kJ/mol) |
| --- | --- | --- |
| 1 | O1-C2-N3-C4 0°; C2-N3-C4-C5 0°; O1-C2-C10-N11 -180° | 0.00 |
| 2 | O1-C2-N3-C4 0°; C2-N3-C4-C5 179°; O1-C2-C10-N11 -180°; hydrogen bond N3-H···N11 2.21 Å | 26.35 |

### C=CC/C(=N/O)NC(C)=O

| conformer | shape | relative energy (kJ/mol) |
| --- | --- | --- |
| 1 | C1-C2-C3-C4 -108°; C2-C3-C4-N5 112°; C4-N5-O6-H16 179°; C3-C4-N7-C8 -14°; C4-N7-C8-C9 -179° | 0.00 |
| 2 | C1-C2-C3-C4 118°; C2-C3-C4-N5 106°; C4-N5-O6-H16 180°; C3-C4-N7-C8 -21°; C4-N7-C8-C9 -177° | 0.14 |
| 3 | C1-C2-C3-C4 -109°; C2-C3-C4-N5 112°; C4-N5-O6-H16 180°; C3-C4-N7-C8 -15°; C4-N7-C8-C9 -179° | 0.47 |
| 4 | C1-C2-C3-C4 -24°; C2-C3-C4-N5 110°; C4-N5-O6-H16 180°; C3-C4-N7-C8 -11°; C4-N7-C8-C9 -180° | 1.88 |
| 5 | C1-C2-C3-C4 125°; C2-C3-C4-N5 -1°; C4-N5-O6-H16 180°; C3-C4-N7-C8 0°; C4-N7-C8-C9 177° | 4.26 |

### O=C(O)[C@@H]1CCC(=O)[C@@H](C(=O)O)C1

| conformer | shape | relative energy (kJ/mol) |
| --- | --- | --- |
| 1 | O1-C2-O3-H14 0°; O1-C2-C4-C5 119°; C7-C9-C10-O11 98°; C9-C10-O12-H21 176° | 0.00 |
| 2 | O1-C2-O3-H14 1°; O1-C2-C4-C5 110°; C7-C9-C10-O11 163°; C9-C10-O12-H21 10°; hydrogen bond O12-H···O8 1.71 Å | 0.26 |
| 3 | O1-C2-O3-H14 -1°; O1-C2-C4-C5 -4°; C7-C9-C10-O11 99°; C9-C10-O12-H21 176° | 0.95 |
| 4 | O1-C2-O3-H14 1°; O1-C2-C4-C5 125°; C7-C9-C10-O11 -96°; C9-C10-O12-H21 -176° | 4.97 |
| 5 | O1-C2-O3-H14 0°; O1-C2-C4-C5 -115°; C7-C9-C10-O11 14°; C9-C10-O12-H21 -179° | 6.86 |

### O=C(O)[C@@H]1CCC(=O)[C@H](C(=O)O)C1

| conformer | shape | relative energy (kJ/mol) |
| --- | --- | --- |
| 1 | O1-C2-O3-H14 1°; O1-C2-C4-C5 17°; C7-C9-C10-O11 -180°; C9-C10-O12-H21 -1°; hydrogen bond O12-H···O8 1.71 Å | 0.00 |
| 2 | O1-C2-O3-H14 -1°; O1-C2-C4-C5 100°; C7-C9-C10-O11 178°; C9-C10-O12-H21 1°; hydrogen bond O12-H···O8 1.71 Å | 1.00 |
| 3 | O1-C2-O3-H14 1°; O1-C2-C4-C5 11°; C7-C9-C10-O11 -97°; C9-C10-O12-H21 -176° | 1.25 |
| 4 | O1-C2-O3-H14 6°; O1-C2-C4-C5 18°; C7-C9-C10-O11 -156°; C9-C10-O12-H21 179° | 3.01 |
| 5 | O1-C2-O3-H14 0°; O1-C2-C4-C5 -108°; C7-C9-C10-O11 -180°; C9-C10-O12-H21 -1°; hydrogen bond O12-H···O8 1.71 Å | 3.23 |